Geometry, computed (gas phase, Å, at the energy minimum)

28
C9H17NO
H -2.3685 -2.1421 -1.9240
H -0.0479 -1.6826 0.9039
C 0.5659 0.9583 -0.9927
H -1.1893 0.6277 -2.1851
N 0.3053 -1.2037 0.0859
C -0.3360 -1.7842 -1.0788
H 0.2560 0.9253 -3.1342
O -2.4820 -1.6358 0.0181
H -1.0040 0.4517 0.3647
C -1.8520 -1.8455 -0.9896
H -0.8443 0.0866 2.8406
C 0.5917 2.2121 1.7411
H 1.6485 0.8205 -1.0717
H 1.0839 2.7976 0.9674
H -0.4675 2.4784 1.7459
H -0.0287 -2.8357 -1.1462
H 0.4660 -1.0950 2.7389
H 1.0132 2.5125 2.6998
C 0.1063 -1.0825 -2.3582
C 0.7660 0.7102 1.5342
H -0.4326 -1.4979 -3.2122
C 0.2385 -0.0301 2.7609
H 0.3712 2.0259 -0.9027
H 1.1667 -1.2872 -2.5091
H 1.8316 0.4876 1.4234
C 0.0711 0.2374 0.2544
H 0.6872 0.3722 3.6688
C -0.1161 0.4182 -2.2437
SMILES: CC(C)[C@H]1CCC[C@H](C=O)N1

28
C9H17NO
O 0.3651 2.9288 -2.3244
H -0.3682 -1.0520 2.0799
H 1.0144 0.0054 1.7932
H 1.4219 -2.7172 -2.1573
H 0.3798 0.6221 -1.6728
H -0.2290 -2.1037 -2.1997
C -0.6060 1.8530 -0.4140
C 0.7929 -1.8670 -1.8950
C 0.8562 -1.6071 -0.3921
N 0.2931 0.7573 -0.6755
H -1.6651 1.5946 -0.6240
H -1.1113 -0.7716 -0.2337
H -0.5084 -3.1832 0.1977
H -1.2056 3.0718 1.2648
C -0.3121 3.0100 -1.3296
H 1.1398 -1.0204 -2.4856
H -0.7672 1.2496 2.9611
C -0.0782 -0.4683 0.0224
C 0.5334 -2.8962 0.3569
C -0.5272 2.2424 1.0554
C -0.8825 1.0255 1.9003
H -1.9372 0.7822 1.7393
H 1.1595 -3.7102 -0.0073
H 0.7001 -2.8058 1.4280
H 0.4917 2.5691 1.2738
C -0.0282 -0.1810 1.5212
H 1.8723 -1.2925 -0.1362
H -0.7938 3.9641 -1.0468
SMILES: CC(C)[C@H]1CCC[C@@H](C=O)N1

42
C16H24N2
H -0.8886 -0.4099 0.0583
C 1.3622 0.7187 -1.6321
C 1.1112 -0.5876 3.6602
C 1.7208 -1.2890 -0.1028
H 1.2125 3.1557 -4.0538
H -0.7180 -2.0192 0.7189
H -3.6889 0.2466 -3.4553
C -1.4349 -0.5714 2.1232
H 1.6482 -2.3808 -0.0794
C 0.7138 2.7438 -3.1789
C 1.2645 -0.7933 -1.4722
H -2.2216 -1.5438 3.8827
H -0.5448 -0.3531 4.9958
C -0.6349 1.1090 -3.1958
H -2.4710 -0.6070 1.7817
H 0.9857 3.3198 -2.2953
C -2.9401 2.2514 -3.5696
H 0.7664 1.2204 -0.8639
C -0.7693 2.4840 -3.3421
C -0.5480 -0.9587 0.9397
C -1.2822 -1.4995 3.3294
H -1.2468 0.4663 2.4148
N -1.9066 3.1217 -3.5356
N -1.6272 0.2400 -3.2211
H 0.9914 0.4721 3.4200
H -1.1080 -2.5120 2.9562
H 2.3974 1.0429 -1.4897
H 1.1259 0.3505 1.1486
H 0.2391 -1.1092 -1.6729
H -3.9236 2.6735 -3.7235
H 1.4417 0.7095 -3.7942
C -0.1705 -1.1141 4.3074
H 1.8828 -1.2666 -2.2396
H 2.7811 -1.0489 0.0240
C -2.8067 0.8704 -3.4175
C 1.5458 -1.3169 2.3875
H 1.9104 -0.6352 4.4016
H 1.3050 -2.3832 2.4549
H 2.6335 -1.2576 2.3014
C 0.8700 1.1792 -2.9922
H 0.0678 -1.9866 4.9198
C 0.9543 -0.7318 1.1013
SMILES: c1cnc2c(n1)C[C@H]2CCCC1CCCCCC1

41
C15H21NO2S2
H 2.2480 -2.4480 -1.8740
C 1.4592 0.6303 1.5728
C -1.9865 1.5157 -1.2788
H -1.6809 -2.1568 -1.6737
C 0.0104 -1.3588 1.1307
C -0.5891 -2.3271 0.1181
C -1.9097 2.6813 1.2540
C 2.8989 0.0595 -1.0177
H -1.1920 4.4328 0.2474
H 0.6155 1.0493 2.1294
H -1.8851 3.1365 2.2338
O -3.7339 -0.9649 -1.4662
S -2.8521 -0.8927 -0.3440
C -1.5222 3.4096 0.1362
H 1.1050 -3.6081 -0.0143
C 0.9173 -0.3086 0.4989
C 2.2824 1.7702 0.9959
O -3.2441 -1.3716 0.9440
S 3.7453 1.1795 0.1161
H 0.0995 -3.6410 -1.4505
H -0.7813 -0.8802 1.7083
H 2.6540 2.4267 1.7816
H -2.0287 1.0504 -2.2534
H -1.1555 -3.0931 0.6526
C -2.3320 1.3615 1.1155
H -2.6404 0.7760 1.9697
H 1.6735 2.3707 0.3157
N -1.4762 -1.6328 -0.8329
H 2.0710 0.0631 2.2798
H 2.6667 -1.5404 0.3795
C 2.0308 -0.9757 -0.3138
H 0.5929 -1.9543 1.8409
C 0.5261 -2.9780 -0.6935
H 0.3190 0.2902 -0.1992
H 0.8787 -1.3687 -2.0819
C -1.5654 2.8288 -1.1308
H 3.6835 -0.4255 -1.5994
H -1.2725 3.4010 -1.9993
C 1.4408 -1.9427 -1.3399
C -2.3577 0.7900 -0.1489
H 2.2868 0.6460 -1.7088
SMILES: O=S(=O)(N[C@H]1CC[C@H]2CSCC[C@@H]2C1)c1ccccc1

41
C15H21NO2S2
O 3.0547 0.9835 2.1284
H -1.2422 -0.2825 6.4405
C 1.2102 -0.0393 -3.5967
C 0.7418 -1.2951 -4.3131
H -2.8246 1.3653 -1.6264
C -0.3858 -1.3425 4.7865
H 1.1724 2.0528 3.7740
H -0.8122 -2.2932 5.0720
C -1.7304 -0.6705 -3.4997
C -1.1327 1.2239 -0.2887
C -1.1574 0.5249 -2.7411
C -0.6253 -0.2111 5.5560
H 1.5360 -0.7901 -1.0121
H -2.4003 -0.2620 -1.1514
N 0.9925 0.9207 0.8324
O 2.1938 -1.2317 1.3957
S -0.8895 -1.0544 -5.0461
H -1.2792 1.4070 -3.3747
H 1.4131 -1.5432 -5.1337
H 0.7001 1.3781 -2.1292
S 1.9631 0.1021 1.8585
H 0.6263 -2.1235 3.0422
H -0.0544 -1.4417 -1.3194
H 1.5123 1.6359 0.3418
H -1.7420 1.4286 0.5911
H 0.7067 -2.1546 -3.6409
H -1.7103 -1.5626 -2.8688
H 2.2324 -0.1874 -3.2376
C 0.7245 1.1133 4.0640
C -0.0400 0.2122 0.0726
C 0.3416 0.3814 -2.4097
H -0.4577 -0.5280 0.7577
H -0.2497 1.8909 5.8036
C 0.4112 -1.2558 3.6482
H 1.2358 0.7731 -4.3260
C 0.9537 -0.0267 3.2972
C -0.0681 1.0152 5.1975
H -0.6659 2.1712 -0.5700
C 0.4971 -0.5092 -1.1800
H -2.7741 -0.4793 -3.7516
C -1.9773 0.7046 -1.4430
SMILES: O=S(=O)(N[C@H]1CC[C@@H]2CSCC[C@@H]2C1)c1ccccc1